Computed conformers of CCO[C@]12CCCCCC[C@H]1CNN2 (isolated molecules, atoms numbered as in the SMILES, hydrogens last, machine-learned potential, ±0.1 kcal/mol):

conformer: shape | ΔE (kcal/mol)
1: C1-C2-O3-C4 -168°; C2-O3-C4-C5 -57° | 0.00
2: C1-C2-O3-C4 174°; C2-O3-C4-C5 -76° | 0.75
3: C1-C2-O3-C4 171°; C2-O3-C4-C5 59° | 2.26
4: C1-C2-O3-C4 170°; C2-O3-C4-C5 -74° | 3.12